# Reaction energies, computed (isolated molecules, 298.15 K, ±0.6 kcal/mol)

reaction	reaction enthalpy (kcal/mol)
NC(=O)N1CCCC1=O + ClCl -> NC(=O)N1CCC(Cl)C1=O + Cl	-26.6
NC(=O)N1CCCC1=O + O -> N + O=C(O)N1CCCC1=O	2.9
NC(=O)N1CCCC1=O + ClCl -> NC(=O)N1C(=O)CCC1Cl + Cl	-30.9
NC1CC(=O)N(C(=O)O)C1 + CN -> CNC(=O)N1CC(N)CC1=O + O	-8.2
NC1CC(=O)N(C(=O)O)C1 + ClCl -> NC1CN(C(=O)O)C(=O)C1Cl + Cl	-25.1
NC1CC(=O)N(C(=O)O)C1 + ClCl -> NC1(Cl)CC(=O)N(C(=O)O)C1 + Cl	-33.3
NC1CC(=O)N(C(=O)O)C1 + CO -> COC(=O)N1CC(N)CC1=O + O	1.8
NC1CC(=O)N(C2CC2)C1 + ClCl -> NC1CC(=O)N(C2(Cl)CC2)C1 + Cl	-30.6
NC1CC(=O)N(C2CC2)C1 + [H][H] -> CC(C)N1CC(N)CC1=O	-39.9
NC1CC(=O)N(C2CC2)C1 + ClCl -> NC1CC(=O)N(C2CC2)C1Cl + Cl	-34.7
NC1CC(=O)N(C2CC2)C1 + [H][H] -> CCCN1CC(N)CC1=O	-38.0
NC1CC(=O)N(S)C1 + ClCl -> NC1(Cl)CC(=O)N(S)C1 + Cl	-34.6
NC1CC(=O)N(S)C1 + ClCl -> NC1CC(=O)N(S)C1Cl + Cl	-34.2